**Dissociation curves, calculated (gas phase, molecules kept rigid in the shapes that they have in contact, zero with the same shapes far apart, machine-learned potential, ±0.1 kcal/mol)**

**formate (O=C[O-]) and fluorobenzene (Fc1ccccc1), O···H**

{"distance_angstrom": 1.73, "energy_kcal_per_mol": -8.2}
{"distance_angstrom": 1.93, "energy_kcal_per_mol": -12.9}
{"distance_angstrom": 2.13, "energy_kcal_per_mol": -14.0}
{"distance_angstrom": 2.33, "energy_kcal_per_mol": -13.4}
{"distance_angstrom": 2.53, "energy_kcal_per_mol": -12.2}
{"distance_angstrom": 2.83, "energy_kcal_per_mol": -10.1}
{"distance_angstrom": 3.13, "energy_kcal_per_mol": -8.3}
{"distance_angstrom": 3.63, "energy_kcal_per_mol": -6.0}
{"distance_angstrom": 4.13, "energy_kcal_per_mol": -4.4}
{"distance_angstrom": 5.13, "energy_kcal_per_mol": -2.5}
{"distance_angstrom": 6.13, "energy_kcal_per_mol": -1.5}
{"distance_angstrom": 8.13, "energy_kcal_per_mol": -0.8}

**C=C=CS and acetonitrile (CC#N), S···H**

{"distance_angstrom": 2.49, "energy_kcal_per_mol": -2.2}
{"distance_angstrom": 2.69, "energy_kcal_per_mol": -4.0}
{"distance_angstrom": 2.89, "energy_kcal_per_mol": -4.4}
{"distance_angstrom": 3.09, "energy_kcal_per_mol": -4.2}
{"distance_angstrom": 3.29, "energy_kcal_per_mol": -3.7}
{"distance_angstrom": 3.59, "energy_kcal_per_mol": -2.9}
{"distance_angstrom": 3.89, "energy_kcal_per_mol": -2.2}
{"distance_angstrom": 4.39, "energy_kcal_per_mol": -1.4}
{"distance_angstrom": 4.89, "energy_kcal_per_mol": -0.9}
{"distance_angstrom": 5.89, "energy_kcal_per_mol": -0.4}
{"distance_angstrom": 6.89, "energy_kcal_per_mol": -0.2}
{"distance_angstrom": 8.89, "energy_kcal_per_mol": -0.1}

**acetate (CC(=O)[O-]) and chloroform (ClC(Cl)Cl), O···H**

{"distance_angstrom": 1.42, "energy_kcal_per_mol": -13.1}
{"distance_angstrom": 1.62, "energy_kcal_per_mol": -18.9}
{"distance_angstrom": 1.82, "energy_kcal_per_mol": -20.2}
{"distance_angstrom": 2.02, "energy_kcal_per_mol": -19.4}
{"distance_angstrom": 2.22, "energy_kcal_per_mol": -17.8}
{"distance_angstrom": 2.52, "energy_kcal_per_mol": -15.1}
{"distance_angstrom": 2.82, "energy_kcal_per_mol": -12.5}
{"distance_angstrom": 3.32, "energy_kcal_per_mol": -9.1}
{"distance_angstrom": 3.82, "energy_kcal_per_mol": -6.8}
{"distance_angstrom": 4.82, "energy_kcal_per_mol": -4.0}
{"distance_angstrom": 5.82, "energy_kcal_per_mol": -2.6}
{"distance_angstrom": 7.82, "energy_kcal_per_mol": -1.3}

**hydrazine (NN) and acrolein (C=CC=O), H···O**

{"distance_angstrom": 1.75, "energy_kcal_per_mol": -2.3}
{"distance_angstrom": 1.95, "energy_kcal_per_mol": -5.1}
{"distance_angstrom": 2.15, "energy_kcal_per_mol": -5.7}
{"distance_angstrom": 2.35, "energy_kcal_per_mol": -5.4}
{"distance_angstrom": 2.55, "energy_kcal_per_mol": -4.7}
{"distance_angstrom": 2.85, "energy_kcal_per_mol": -3.6}
{"distance_angstrom": 3.15, "energy_kcal_per_mol": -2.7}
{"distance_angstrom": 3.65, "energy_kcal_per_mol": -1.6}
{"distance_angstrom": 4.15, "energy_kcal_per_mol": -1.0}
{"distance_angstrom": 5.15, "energy_kcal_per_mol": -0.5}
{"distance_angstrom": 6.15, "energy_kcal_per_mol": -0.3}
{"distance_angstrom": 8.15, "energy_kcal_per_mol": -0.1}